**Calculated acidities (gas phase, 298.15 K, ±2 kJ/mol)**

CSCNS(=O)(=O)CSC

ion formed: atom, deprotonation enthalpy (kJ/mol)
CSC[N-]S(=O)(=O)CSC: N, 1412.9
CS[CH-]S(=O)(=O)NCSC: C, 1472.4

CCCC(=O)C=CCCc1ccccc1

CC[CH-]C(=O)C=CCCc1ccccc1: C, 1513.3

CCc1ccc2nc(C=O)[nH]c2c1

CCc1ccc2nc(C=O)[n-]c2c1: N, 1403.0